Bond lengths and angles of O[C@@H]1NCC[C@@H]1Oc1ncc2ccc3c(c2n1)CCC[C@@H]3C(F)F (computed, isolated molecules, atoms numbered as in the SMILES, hydrogens last)

bond	length (Å)
O1-C2	1.390
C2-N3	1.452
N3-C4	1.458
C4-C5	1.536
C5-C6	1.533
C6-O7	1.432
O7-C8	1.335
C8:N9	1.360
N9:C10	1.307
C10:C11	1.415
C11:C12	1.411
C12:C13	1.367
C13:C14	1.420
C14:C15	1.381
C15:C16	1.424
C16:N17	1.364
C15-C18	1.505
C18-C19	1.521
C19-C20	1.523
C20-C21	1.529
C21-C22	1.519
C22-F23	1.359
C22-F24	1.361
C6-C2	1.537
N17:C8	1.307
C16:C11	1.406
C21-C14	1.514

angle	value (degrees)
O1-C2-N3	113.1
O1-C2-C6	115.2
N3-C2-C6	102.1
C2-N3-C4	104.8
N3-C4-C5	102.7
C4-C5-C6	104.6
C5-C6-O7	111.7
C5-C6-C2	104.6
O7-C6-C2	105.5
C6-O7-C8	117.1
O7-C8-N9	112.0
O7-C8-N17	119.8
N9-C8-N17	128.2
C8-N9-C10	115.1